Tautomers, calculated (isolated molecules, 298.15 K, ±0.016 to 0.03 eV):

tautomer A,tautomer B,ΔH (A to B) (eV),ΔG (A to B) (eV),B at equilibrium (%)
CC(=O)C(O)CC(=O)O,CC(O)=C(O)C=C(O)O,1.341,1.353,<1
CC(=O)C(O)CC(=O)O,CC(=O)C(O)C=C(O)O,0.892,0.895,<1
CC(=O)C(O)CC(=O)O,CC(O)=C(O)CC(=O)O,0.333,0.338,<1
CC(=O)C(O)CC(=O)O,CC(O)C(O)=CC(=O)O,0.093,0.122,<1
CC(=O)Oc1cc2cccc(N(C)C)c2[nH]1,C=C(O)Oc1cc2cccc(N(C)C)c2[nH]1,1.137,1.160,<1
CC(=O)OCC(O)C[N+](=O)[O-],C=C(O)OCC(O)C=[N+]([O-])O,1.645,1.673,<1
CC(=O)OCC(O)C[N+](=O)[O-],C=C(O)OCC(O)C[N+](=O)[O-],1.109,1.172,<1
CC(=O)OCC(O)C[N+](=O)[O-],CC(=O)OCC(O)C=[N+]([O-])O,0.509,0.522,<1
O=CCC(O)CCO,OC=CC(O)CCO,0.371,0.352,<1
CC(C)(C)c1nc2ccc(CN)cc2[nH]1,CC(C)(C)c1nc2cc(CN)ccc2[nH]1,0.012,0.009,41
COC1c2ncoc2NC1(N)C(=O)OC(F)(F)F,COC1C2N=COC2=NC1(N)C(=O)OC(F)(F)F,-0.066,-0.046,86
O=C(CO)OO[N+](=O)[O-],O=CC(O)OO[N+](=O)[O-],0.537,0.554,<1
CSC(CCC#N)N=O,CSC(CCC#N)=NO,-0.778,-0.772,>99